## Computed enthalpies of isomers (isolated molecules, 298.15 K)

### C9H15N (±0.8 kJ/mol)

isomer,relative enthalpy (kJ/mol)
C=CC[C@@H]1N[C@@H]1C1CCC1,4
C=CC[C@@H]1N[C@H]1C1CCC1,0

### C14H18 (±1 kJ/mol)

isomer,relative enthalpy (kJ/mol)
C/C(=C\C1CCC1)c1ccc(C)cc1,2
C/C(=C/C1CCC1)c1ccc(C)cc1,0

### C13H18F2N4O2S2 (±1.4 kJ/mol)

isomer,relative enthalpy (kJ/mol)
O=S(=O)(N[C@@H]1N[C@@H]2C[C@@H](C(F)F)[C@@H]3CCCC[C@]123)c1csnn1,110
O=S(=O)(N[C@@H]1N[C@@H]2C[C@H](C(F)F)[C@@H]3CCCC[C@@]123)c1csnn1,13
O=S(=O)(N[C@@H]1N[C@@H]2C[C@@H](C(F)F)[C@@H]3CCCC[C@@]123)c1csnn1,0

### C7H12BNO3 (±0.9 kJ/mol)

isomer,relative enthalpy (kJ/mol)
O=C(CC1CCC1)/N=C\B(O)O,2
O=C(CC1CCC1)/N=C/B(O)O,0

### C7H10 (±1.4 kJ/mol)

isomer	relative enthalpy (kJ/mol)
C#CC[C@@H]1C[C@H]1C	95
C#C[C@@H]1C[C@@H]1CC	91
C#C[C@@H]1CC[C@H]1C	80
C=C[C@@H]1C[C@@H]1C=C	49
C=CC(=C)C1CC1	35
ethynylcyclopentane, C#CC1CCCC1	16
C=CCC(=C)C=C	11
C=CC(=C)C(=C)C	0

### C15H18BrN3O3S (±4 kJ/mol)

isomer,relative enthalpy (kJ/mol)
C=Cc1snc(OCOCC(=O)c2nc[nH]c2C(C)(C)C)c1Br,42
COC(=O)[C@@H](O[C@@H]1NC[C@H](C#N)C[C@H]1SC)c1cnccc1Br,0

### C16H26N4O2S2 (±4 kJ/mol)

isomer,relative enthalpy (kJ/mol)
NN[C@@H]1CC[C@@H]2[C@@H](/N=C/[C@H]3OCC[C@H]4CC[C@]4(/C=N\O)S3)C[C@@H]2S1,414
O=[N+]([O-])[C@@H](Cc1nnc[nH]1)C[C@@H]1CCC[C@@H]2CCCCS[C@@H]2SC1,201
CC(C)[C@@]12C[C@H](C(=O)Nc3cnns3)CC[C@H]1CN(CCO)CS2,0

### C6H6BrF3O2 (±2 kJ/mol)

isomer,relative enthalpy (kJ/mol)
C=C(Br)CO/C=C\OC(F)(F)F,144
C=C[C@@H](Br)O/C=C\OC(F)(F)F,138
C=CO[C@@H](/C=C\Br)OC(F)(F)F,123
C=C[C@@H](OC(=O)CBr)C(F)(F)F,13
C=C[C@@H](Br)OC(=O)CC(F)(F)F,0